Computed bond dissociation enthalpies of C=CC1CN(N(C)C)CCO1 (isolated molecules, 298.15 K, machine-learned potential, ±0.5 kcal/mol)

bond	radicals formed	bond dissociation enthalpy (kcal/mol)
N-N	C=CC1C[N]CCO1 + C[N]C	57.4
C-N	C=CC1CN([N]C)CCO1 + [CH3]	64.2
C-H	C=C[C]1CN(N(C)C)CCO1 + [H]	83.6
C-H	[CH2]N(C)N1CCOC(C=C)C1 + [H]	92.8
C-H	C=CC1CN(N(C)C)[CH]CO1 + [H]	93.2
C-H	C=CC1[CH]N(N(C)C)CCO1 + [H]	93.7
C-H	C=CC1CN(N(C)C)C[CH]O1 + [H]	97.5
C-C	[CH]=C + CN(C)N1C[CH]OCC1	99.4
C-H	C=[C]C1CN(N(C)C)CCO1 + [H]	109.6
C-H	[CH]=CC1CN(N(C)C)CCO1 + [H]	111.8